**Computed geometry and vibrations (gas phase, Å, at the energy minimum)**

CCCO/C=C\C(F)F, C6H10F2O:

Harmonic vibrations (cm^-1): 26, 34, 57, 125, 154, 226, 262, 278, 383, 444, 485, 558, 576, 699, 768, 782, 883, 909, 952, 962, 1036, 1075, 1113, 1122, 1143, 1168, 1200, 1254, 1305, 1328, 1370, 1384, 1385, 1412, 1425, 1475, 1487, 1504, 1514, 1517, 1727, 3027, 3039, 3043, 3076, 3113, 3120, 3130, 3134, 3149, 3224
Zero-point energy: 4.250 eV
Entropy at 298.15 K (vibrations below 60 cm^-1 counted as 60): 418.5 J/(mol K)
Rotational constants (GHz): 2.934, 0.756, 0.670

19
CCCO/C=C\C(F)F C6H10F2O
H -1.7598 1.5363 1.9442
O 0.5256 -0.5689 0.6730
H -0.6742 -0.6783 2.2791
H 2.6861 0.5015 -1.6140
C -1.2569 1.0398 1.1115
F 0.9937 -0.9293 -3.1504
H -3.0091 0.9947 -0.1581
H -1.7740 -0.1824 -0.5964
H 1.7605 1.0871 0.5612
C 1.9226 -0.1171 -1.1684
C -0.2094 0.1117 1.6924
C 1.4297 0.2014 0.0285
C 1.4727 -1.3058 -1.9279
H -0.7616 1.8227 0.5329
H -2.7902 -0.4583 0.8160
H 0.4895 0.6553 2.3338
F 2.5228 -2.1405 -2.1772
C -2.2670 0.3067 0.2419
H 0.6988 -1.8767 -1.4221

C1CO[C@@H]2CSCN[C@@H]2C1, C7H13NOS:

Harmonic vibrations (cm^-1): 113, 136, 194, 296, 308, 317, 340, 366, 439, 479, 548, 638, 677, 701, 732, 799, 835, 842, 875, 892, 925, 947, 1013, 1029, 1062, 1082, 1098, 1135, 1144, 1156, 1204, 1213, 1262, 1278, 1292, 1301, 1322, 1342, 1353, 1374, 1376, 1389, 1396, 1417, 1458, 1476, 1482, 1491, 1509, 1515, 2944, 2977, 3022, 3036, 3042, 3044, 3050, 3088, 3100, 3111, 3117, 3122, 3512
Zero-point energy: 5.500 eV
Entropy at 298.15 K (vibrations below 60 cm^-1 counted as 60): 380.7 J/(mol K)
Rotational constants (GHz): 2.143, 0.949, 0.789

23
C1CO[C@@H]2CSCN[C@@H]2C1 C7H13NOS
H 0.8287 -0.2570 1.7347
H 0.6201 2.8538 -0.8586
C 0.7661 0.2648 -0.3453
C -0.2631 1.5631 1.5918
H -0.8787 2.8089 -1.7959
H -0.8975 -1.7464 -1.4634
C -0.3243 2.3253 -0.9949
C 0.1066 0.1988 1.0390
C -0.1520 -2.0446 -0.7236
H -0.9202 0.4640 -1.4588
H -0.7963 1.4424 2.5328
H -0.0672 -2.3614 1.4070
H 0.1108 -3.0819 -0.9366
H 0.6522 2.1268 1.7832
C -0.7606 -1.9461 0.6633
C 1.0819 -1.1514 -0.8138
N -0.0405 0.9554 -1.3480
H 1.6993 0.8283 -0.2471
O -1.0604 -0.6010 1.0019
H -1.7004 -2.4895 0.7294
H 1.4699 -1.1156 -1.8310
H 1.8651 -1.5620 -0.1709
S -1.3395 2.5251 0.5047